# Bond dissociation enthalpies (calculated, isolated molecules, 298.15 K, from a machine-learned potential, ±0.02 eV)

## Clc1ccccc1

| bond | radicals formed | bond dissociation enthalpy (eV) |
| --- | --- | --- |
| C-Cl | [Cl] + [c]1ccccc1 | 4.202 |
| C-H | Clc1[c]cccc1 + [H] | 4.963 |
| C-H | Clc1c[c]ccc1 + [H] | 4.894 |
| C-H | Clc1cc[c]cc1 + [H] | 4.918 |

## FC(F)(F)Oc1ccccc1

| bond | radicals formed | bond dissociation enthalpy (eV) |
| --- | --- | --- |
| C-F | [F] + F[C](F)Oc1ccccc1 | 5.501 |
| C-O | F[C](F)F + [O]c1ccccc1 | 3.533 |
| C-O | [O]C(F)(F)F + [c]1ccccc1 | 4.775 |
| C-H | FC(F)(F)Oc1[c]cccc1 + [H] | 4.941 |
| C-H | FC(F)(F)Oc1c[c]ccc1 + [H] | 4.902 |
| C-H | FC(F)(F)Oc1cc[c]cc1 + [H] | 4.899 |

## FC(F)(F)c1ccc(-c2ccccc2)cc1

| bond | radicals formed | bond dissociation enthalpy (eV) |
| --- | --- | --- |
| C-F | [F] + F[C](F)c1ccc(-c2ccccc2)cc1 | 5.146 |
| C-C | F[C](F)F + [c]1ccc(-c2ccccc2)cc1 | 4.812 |
| C-C | FC(F)(F)c1cc[c]cc1 + [c]1ccccc1 | 5.135 |
| C-H | FC(F)(F)c1[c]cc(-c2ccccc2)cc1 + [H] | 4.945 |
| C-H | FC(F)(F)c1c[c]c(-c2ccccc2)cc1 + [H] | 4.906 |
| C-H | FC(F)(F)c1ccc(-c2[c]cccc2)cc1 + [H] | 4.883 |
| C-H | FC(F)(F)c1ccc(-c2c[c]ccc2)cc1 + [H] | 4.893 |
| C-H | FC(F)(F)c1ccc(-c2cc[c]cc2)cc1 + [H] | 4.905 |